## Bond dissociation enthalpy by substituent, computed (gas phase, 298.15 K, ±0.5 kcal/mol)

substituent: molecule; product; bond dissociation enthalpy (kcal/mol)
- isopropyl: CC(C)c1ccc(S)cc1; CC(C)c1c[c]c(S)cc1 + [H]; 112.5
- cyclopropyl: Sc1ccc(C2CC2)cc1; Sc1[c]cc(C2CC2)cc1 + [H]; 112.6
- acetyl: CC(=O)c1ccc(S)cc1; CC(=O)c1c[c]c(S)cc1 + [H]; 112.8
- carbamoyl: NC(=O)c1ccc(S)cc1; NC(=O)c1c[c]c(S)cc1 + [H]; 113.0
- acetoxy: CC(=O)Oc1ccc(S)cc1; CC(=O)Oc1c[c]c(S)cc1 + [H]; 113.0